Vibrations of C1C[C@@H]2NCSC[C@@H]2CS1, C7H13NS2 (computed, isolated molecules, harmonic)

Frequencies (harmonic, cm-1): 120, 129, 169, 250, 288, 306, 330, 346, 387, 417, 491, 612, 623, 675, 696, 725, 777, 787, 820, 865, 892, 933, 938, 962, 1006, 1037, 1072, 1086, 1110, 1138, 1165, 1190, 1209, 1234, 1262, 1274, 1284, 1304, 1327, 1340, 1372, 1373, 1390, 1409, 1461, 1466, 1472, 1472, 1484, 1494, 2914, 2956, 3015, 3023, 3036, 3060, 3063, 3081, 3099, 3110, 3117, 3125, 3502
Zero-point energy: 124.5 kcal/mol
Entropy at 298.15 K (vibrations below 60 cm^-1 counted as 60): 392.6 J/(mol K)
Rotational constants (GHz): 1.874, 0.738, 0.620